**Computed tautomers (isolated molecules, 298.15 K, ±0.6 kcal/mol)**

tautomer A,tautomer B,ΔH (A to B) (kcal/mol),ΔG (A to B) (kcal/mol)
CSc1cccc(C(=O)NCC2CC2)c1,CSc1cccc(C(O)=NCC2CC2)c1,14.2,14.3
CSc1cccc(C(=O)NCC=O)c1,CSc1cccc(C(=O)NC=CO)c1,4.1,5.1
CSc1cccc(C(=O)NCC=O)c1,CSc1cccc(C(O)=NC=CO)c1,15.8,16.2
CSc1cccc(C(=O)NCC=O)c1,CSc1cccc(C(O)=NCC=O)c1,14.5,15.2
CSc1cccc(C(=O)NCF)c1,CSc1cccc(C(O)=NCF)c1,9.5,9.3
CSc1cccc(C(=O)NCN(C)C)c1,CSc1cccc(C(O)=NCN(C)C)c1,7.8,8.6